# Computed heats of reaction (isolated molecules, 298.15 K, ±4 kJ/mol)

reaction: reaction enthalpy (kJ/mol), Gibbs energy of reaction (kJ/mol)
O=[N+]([O-])c1cccc(CCC=Cc2cccc(Br)c2)c1 + O → Brc1cccc(C=CCCc2ccccc2)c1 + O[N+](=O)[O-]: 130.6, 122.1
OC(CCc1ccccc1)c1cccc(Br)c1 → Brc1cccc(C=CCc2ccccc2)c1 + O: 35.8, -13.5
C#C + CCC=Cc1cccc(-c2ccccc2)c1 → C#CCC=Cc1cccc(-c2ccccc2)c1 + C: -27.5, -25.8
C#CCC(Br)Cc1cccc(C#N)c1 → C#CCC=Cc1cccc(C#N)c1 + Br: 65.8, 16.9